## Enthalpies of homolysis, calculated (isolated molecules, 298.15 K, some bonds left out, ±0.6 kcal/mol)

### ClC(CCc1cccs1)C1CCC1

bond: radicals formed; enthalpy of homolysis (kcal/mol)
C-C: [CH2]C(Cl)C1CCC1 + [CH2]c1cccs1; 76.4
C-H: ClC(C[CH]c1cccs1)C1CCC1 + [H]; 85.7
C-Cl: [Cl] + [CH](CCc1cccs1)C1CCC1; 87.1
C-C: Cl[CH]C1CCC1 + [CH2]Cc1cccs1; 89.6
C-C: Cl[CH]CCc1cccs1 + [CH]1CCC1; 91.2
C-H: Cl[C](CCc1cccs1)C1CCC1 + [H]; 96.3
C-H: ClC(CCc1cccs1)[C]1CCC1 + [H]; 97.5
C-H: ClC([CH]Cc1cccs1)C1CCC1 + [H]; 98.7
C-H: ClC(CCc1cccs1)C1C[CH]C1 + [H]; 100.1
C-H: ClC(CCc1cccs1)C1[CH]CC1 + [H]; 101.3
C-C: [CH2]CC(Cl)C1CCC1 + [c]1cccs1; 109.5
C-H: ClC(CCc1c[c]cs1)C1CCC1 + [H]; 115.3
C-H: ClC(CCc1[c]ccs1)C1CCC1 + [H]; 115.8
C-H: ClC(CCc1cc[c]s1)C1CCC1 + [H]; 117.5

### c1nc(CCCc2cnns2)cs1

C-C: [CH2]Cc1cscn1 + [CH2]c1cnns1; 79.6
C-C: [CH2]c1cscn1 + [CH2]Cc1cnns1; 80.9
C-H: [CH](CCc1cscn1)c1cnns1 + [H]; 88.1
C-H: [CH](CCc1cnns1)c1cscn1 + [H]; 89.0
C-H: [CH](Cc1cscn1)Cc1cnns1 + [H]; 100.4
C-C: [c]1cscn1 + [CH2]CCc1cnns1; 108.3
C-C: [CH2]CCc1cscn1 + [c]1cnns1; 111.0
C-H: [c]1nc(CCCc2cnns2)cs1 + [H]; 111.5
C-H: [c]1nnsc1CCCc1cscn1 + [H]; 116.5
C-H: [c]1scnc1CCCc1cnns1 + [H]; 119.1

### O=C(O)CNc1ccco1

C-N: [CH2]C(=O)O + [NH]c1ccco1; 57.3
N-H: O=C(O)C[N]c1ccco1 + [H]; 79.2
C-H: O=C(O)[CH]Nc1ccco1 + [H]; 79.4
C-C: O=[C]O + [CH2]Nc1ccco1; 84.5
C-N: [NH]CC(=O)O + [c]1ccco1; 108.0
C-O: O=[C]CNc1ccco1 + [OH]; 109.6
C-H: O=C(O)CNc1c[c]co1 + [H]; 119.6
C-H: O=C(O)CNc1cc[c]o1 + [H]; 120.8
C-H: O=C(O)CNc1[c]cco1 + [H]; 120.8